# Conformers, calculated (isolated molecules, atoms numbered as in the SMILES, hydrogens last, machine-learned potential, ±0.4 kJ/mol)

## NCCNC(=O)c1cccc(F)c1

conformer: shape | ΔE (kJ/mol)
1: H14-N1-C2-C3 -71°; N1-C2-C3-N4 -56°; C2-C3-N4-C5 -167°; C3-N4-C5-O6 5°; N4-C5-C7-C8 -21° | 0.00
2: H14-N1-C2-C3 73°; N1-C2-C3-N4 55°; C2-C3-N4-C5 137°; C3-N4-C5-O6 2°; N4-C5-C7-C8 -22° | 0.84
3: H14-N1-C2-C3 164°; N1-C2-C3-N4 58°; C2-C3-N4-C5 79°; C3-N4-C5-O6 3°; N4-C5-C7-C8 156° | 5.95
4: H14-N1-C2-C3 63°; N1-C2-C3-N4 -60°; C2-C3-N4-C5 -76°; C3-N4-C5-O6 -3°; N4-C5-C7-C8 -156° | 9.28
5: H14-N1-C2-C3 -58°; N1-C2-C3-N4 -179°; C2-C3-N4-C5 78°; C3-N4-C5-O6 4°; N4-C5-C7-C8 -25° | 9.51

## NCNC(=O)c1cccc(-c2ccccc2)c1

1: H18-N1-C2-N3 -58°; N1-C2-N3-C4 -68°; C2-N3-C4-O5 -4°; N3-C4-C6-C7 20°; C9-C10-C11-C12 142° | 0.00
2: H18-N1-C2-N3 61°; N1-C2-N3-C4 -67°; C2-N3-C4-O5 -4°; N3-C4-C6-C7 -161°; C9-C10-C11-C12 141° | 0.82
3: H18-N1-C2-N3 -63°; N1-C2-N3-C4 71°; C2-N3-C4-O5 -2°; N3-C4-C6-C7 22°; C9-C10-C11-C12 -38° | 0.82
4: H18-N1-C2-N3 -63°; N1-C2-N3-C4 71°; C2-N3-C4-O5 -3°; N3-C4-C6-C7 23°; C9-C10-C11-C12 37° | 1.29

## NCNC(=O)c1cccc(C(N)=O)c1

1: H15-N1-C2-N3 -61°; N1-C2-N3-C4 68°; C2-N3-C4-O5 2°; N3-C4-C6-C7 163°; C9-C10-C11-N12 18° | 0.00
2: H15-N1-C2-N3 -62°; N1-C2-N3-C4 71°; C2-N3-C4-O5 -3°; N3-C4-C6-C7 21°; C9-C10-C11-N12 165° | 1.18
3: H15-N1-C2-N3 -169°; N1-C2-N3-C4 -73°; C2-N3-C4-O5 -7°; N3-C4-C6-C7 20°; C9-C10-C11-N12 163° | 4.86
4: H15-N1-C2-N3 159°; N1-C2-N3-C4 166°; C2-N3-C4-O5 -4°; N3-C4-C6-C7 20°; C9-C10-C11-N12 165° | 8.27
5: H15-N1-C2-N3 81°; N1-C2-N3-C4 -166°; C2-N3-C4-O5 3°; N3-C4-C6-C7 163°; C9-C10-C11-N12 -17° | 9.82

## NCNC(=O)c1cccc(C=O)c1

1: H14-N1-C2-N3 57°; N1-C2-N3-C4 71°; C2-N3-C4-O5 -1°; N3-C4-C6-C7 -162°; C9-C10-C11-O12 180° | 0.00
2: H14-N1-C2-N3 -58°; N1-C2-N3-C4 -68°; C2-N3-C4-O5 -4°; N3-C4-C6-C7 -161°; C9-C10-C11-O12 1° | 2.38
3: H14-N1-C2-N3 -63°; N1-C2-N3-C4 71°; C2-N3-C4-O5 -4°; N3-C4-C6-C7 25°; C9-C10-C11-O12 -179° | 6.37
4: H14-N1-C2-N3 -158°; N1-C2-N3-C4 -167°; C2-N3-C4-O5 3°; N3-C4-C6-C7 162°; C9-C10-C11-O12 -180° | 8.20
5: H14-N1-C2-N3 -83°; N1-C2-N3-C4 166°; C2-N3-C4-O5 -3°; N3-C4-C6-C7 22°; C9-C10-C11-O12 0° | 9.12

## NCNC(=O)c1cccc(F)c1

1: H13-N1-C2-N3 58°; N1-C2-N3-C4 68°; C2-N3-C4-O5 3°; N3-C4-C6-C7 159° | 0.00
2: H13-N1-C2-N3 56°; N1-C2-N3-C4 71°; C2-N3-C4-O5 -2°; N3-C4-C6-C7 -158° | 0.73
3: H13-N1-C2-N3 -159°; N1-C2-N3-C4 -166°; C2-N3-C4-O5 4°; N3-C4-C6-C7 -20° | 7.60
4: H13-N1-C2-N3 -56°; N1-C2-N3-C4 -65°; C2-N3-C4-O5 148°; N3-C4-C6-C7 137° | 20.61

## NCNC(=O)c1cccc(O)c1

1: H13-N1-C2-N3 -61°; N1-C2-N3-C4 68°; C2-N3-C4-O5 3°; N3-C4-C6-C7 -16°; C9-C10-O11-H21 -179° | 0.00
2: H13-N1-C2-N3 57°; N1-C2-N3-C4 72°; C2-N3-C4-O5 -3°; N3-C4-C6-C7 22°; C9-C10-O11-H21 179° | 0.61
3: H13-N1-C2-N3 58°; N1-C2-N3-C4 67°; C2-N3-C4-O5 3°; N3-C4-C6-C7 159°; C9-C10-O11-H21 1° | 2.78
4: H13-N1-C2-N3 -82°; N1-C2-N3-C4 166°; C2-N3-C4-O5 -4°; N3-C4-C6-C7 19°; C9-C10-O11-H21 179° | 8.37
5: H13-N1-C2-N3 -161°; N1-C2-N3-C4 -166°; C2-N3-C4-O5 3°; N3-C4-C6-C7 157°; C9-C10-O11-H21 1° | 11.61